## Conformers (calculated, gas phase, atoms numbered as in the SMILES, hydrogens last, ±0.004 eV)

### CC(=O)NC[C@@H](O)[C@@H](O)Cl

conformer: shape | relative energy (eV)
1: C1-C2-N4-C5 -179°; C2-N4-C5-C6 77°; N4-C5-C6-O7 -42°; C5-C6-O7-H18 -26°; C5-C6-C8-O9 -172°; hydrogen bond O7-H···O3 1.87 Å; hydrogen bond O9-H···O7 2.06 Å | 0.000
2: C1-C2-N4-C5 -175°; C2-N4-C5-C6 80°; N4-C5-C6-O7 66°; C5-C6-O7-H18 66°; C5-C6-C8-O9 178°; hydrogen bond O9-H···O7 2.25 Å | 0.051
3: C1-C2-N4-C5 -174°; C2-N4-C5-C6 79°; N4-C5-C6-O7 67°; C5-C6-O7-H18 65°; C5-C6-C8-O9 179°; hydrogen bond O9-H···O7 2.24 Å | 0.051
4: C1-C2-N4-C5 -177°; C2-N4-C5-C6 80°; N4-C5-C6-O7 -48°; C5-C6-O7-H18 -21°; C5-C6-C8-O9 -48°; hydrogen bond O7-H···O3 1.93 Å | 0.062
5: C1-C2-N4-C5 175°; C2-N4-C5-C6 97°; N4-C5-C6-O7 156°; C5-C6-O7-H18 171°; C5-C6-C8-O9 67°; hydrogen bond O9-H···O3 1.80 Å | 0.090

### CC(=O)NC[C@@H](O)[C@@H](O)S

1: C1-C2-N4-C5 -179°; C2-N4-C5-C6 -92°; N4-C5-C6-O7 -62°; C5-C6-O7-H18 171°; C5-C6-C8-O9 58°; hydrogen bond O9-H···O3 1.86 Å | 0.000
2: C1-C2-N4-C5 -179°; C2-N4-C5-C6 78°; N4-C5-C6-O7 -41°; C5-C6-O7-H18 -31°; C5-C6-C8-O9 176°; hydrogen bond O7-H···O3 1.92 Å; hydrogen bond O9-H···O7 2.21 Å | 0.137
3: C1-C2-N4-C5 -177°; C2-N4-C5-C6 83°; N4-C5-C6-O7 68°; C5-C6-O7-H18 -178°; C5-C6-C8-O9 179° | 0.165
4: C1-C2-N4-C5 174°; C2-N4-C5-C6 97°; N4-C5-C6-O7 153°; C5-C6-O7-H18 168°; C5-C6-C8-O9 66°; hydrogen bond O9-H···O3 1.80 Å | 0.171
5: C1-C2-N4-C5 -176°; C2-N4-C5-C6 82°; N4-C5-C6-O7 -46°; C5-C6-O7-H18 -27°; C5-C6-C8-O9 -46°; hydrogen bond O7-H···O3 1.99 Å | 0.230

### CC(=O)NC[C@@H](O)[C@H](O)S

1: C1-C2-N4-C5 -174°; C2-N4-C5-C6 -73°; N4-C5-C6-O7 80°; C5-C6-O7-H18 -32°; C5-C6-C8-O9 -60°; hydrogen bond O7-H···O3 1.78 Å | 0.000
2: C1-C2-N4-C5 179°; C2-N4-C5-C6 -96°; N4-C5-C6-O7 -53°; C5-C6-O7-H18 166°; C5-C6-C8-O9 -167°; hydrogen bond O7-H···O9 2.11 Å | 0.058
3: C1-C2-N4-C5 -172°; C2-N4-C5-C6 81°; N4-C5-C6-O7 62°; C5-C6-O7-H18 175°; C5-C6-C8-O9 -173° | 0.078
4: C1-C2-N4-C5 -176°; C2-N4-C5-C6 -68°; N4-C5-C6-O7 86°; C5-C6-O7-H18 -40°; C5-C6-C8-O9 63°; hydrogen bond O7-H···O3 1.81 Å | 0.081
5: C1-C2-N4-C5 174°; C2-N4-C5-C6 137°; N4-C5-C6-O7 -51°; C5-C6-O7-H18 40°; C5-C6-C8-O9 -57°; hydrogen bond N4-H···O9 2.13 Å | 0.089